# Enthalpies of homolysis of Fc1cccc(F)n1, calculated (isolated molecules, 298.15 K, machine-learned potential, ±0.5 kcal/mol)

bond	radicals formed	enthalpy of homolysis (kcal/mol)
C-F	fluorine atom, [F] + Fc1ccc[c]n1	126.8
C-H	Fc1[c]ccc(F)n1 + hydrogen atom, [H]	116.7
C-H	Fc1c[c]cc(F)n1 + hydrogen atom, [H]	113.7